Conformers (calculated, gas phase, atoms numbered as in the SMILES, hydrogens last, ±0.1 kcal/mol)

NC(=O)[C@H]1CC[C@@H](Br)CC1

conformer  shape                                                                      ΔE (kcal/mol)
1          H11-N1-C2-O3 179°; N1-C2-C4-C5 122°; C2 on C4 equatorial; Br8 on C7 axial  0.00
2          H11-N1-C2-O3 180°; N1-C2-C4-C5 -63°; C2 on C4 equatorial; Br8 on C7 axial  0.20
3          H11-N1-C2-O3 -8°; N1-C2-C4-C5 51°; C2 on C4 axial; Br8 on C7 equatorial    0.36
4          H11-N1-C2-O3 7°; N1-C2-C4-C5 72°                                           5.33
5          H11-N1-C2-O3 -178°; N1-C2-C4-C5 136°                                       5.54

NC(=O)[C@H]1CC[C@H](Br)CC1

conformer  shape                                                                            ΔE (kcal/mol)
1          H11-N1-C2-O3 -176°; N1-C2-C4-C5 119°; C2 on C4 equatorial; Br8 on C7 equatorial  0.00
2          H11-N1-C2-O3 167°; N1-C2-C4-C5 174°; C2 on C4 axial; Br8 on C7 axial             0.72
3          H11-N1-C2-O3 -1°; N1-C2-C4-C5 -63°; C2 on C4 equatorial; Br8 on C7 equatorial    1.83
4          H11-N1-C2-O3 179°; N1-C2-C4-C5 98°                                               5.49
5          H11-N1-C2-O3 -174°; N1-C2-C4-C5 106°                                             5.85

NC(=O)[C@H]1CC[C@@H](CC(=O)O)CC1

conformer  shape                                                                                                                               ΔE (kcal/mol)
1          H14-N1-C2-O3 168°; N1-C2-C4-C5 175°; C6-C7-C8-C9 -69°; C7-C8-C9-O10 -19°; C8-C9-O11-H24 178°; C2 on C4 axial; C8 on C7 equatorial   0.00
2          H14-N1-C2-O3 -179°; N1-C2-C4-C5 113°; C6-C7-C8-C9 -69°; C7-C8-C9-O10 -13°; C8-C9-O11-H24 178°; C2 on C4 equatorial; C8 on C7 axial  0.28
3          H14-N1-C2-O3 -9°; N1-C2-C4-C5 55°; C6-C7-C8-C9 -178°; C7-C8-C9-O10 -123°; C8-C9-O11-H24 180°; C2 on C4 axial; C8 on C7 equatorial   0.64
4          H14-N1-C2-O3 3°; N1-C2-C4-C5 104°; C6-C7-C8-C9 -57°; C7-C8-C9-O10 111°; C8-C9-O11-H24 179°; C2 on C4 equatorial; C8 on C7 axial     0.87
5          H14-N1-C2-O3 178°; N1-C2-C4-C5 -171°; C6-C7-C8-C9 59°; C7-C8-C9-O10 78°; C8-C9-O11-H24 178°; C2 on C4 axial; C8 on C7 equatorial    1.29

NC(=O)[C@H]1CC[C@H](CC(=O)O)CC1

conformer  shape                                                                                                                                   ΔE (kcal/mol)
1          H14-N1-C2-O3 180°; N1-C2-C4-C5 111°; C6-C7-C8-C9 68°; C7-C8-C9-O10 16°; C8-C9-O11-H24 -178°; C2 on C4 equatorial; C8 on C7 equatorial   0.00
2          H14-N1-C2-O3 2°; N1-C2-C4-C5 120°; C6-C7-C8-C9 -64°; C7-C8-C9-O10 1°; C8-C9-O11-H24 -180°; C2 on C4 equatorial; C8 on C7 equatorial     0.75
3          H14-N1-C2-O3 3°; N1-C2-C4-C5 117°; C6-C7-C8-C9 -70°; C7-C8-C9-O10 73°; C8-C9-O11-H24 179°; C2 on C4 equatorial; C8 on C7 equatorial     1.04
4          H14-N1-C2-O3 171°; N1-C2-C4-C5 -68°; C6-C7-C8-C9 179°; C7-C8-C9-O10 119°; C8-C9-O11-H24 180°; C2 on C4 equatorial; C8 on C7 equatorial  1.78

NC(=O)[C@H]1CC[C@H](N)CC1

conformer  shape                                                                                              ΔE (kcal/mol)
1          H11-N1-C2-O3 179°; N1-C2-C4-C5 123°; C6-C7-N8-H19 178°; C2 on C4 equatorial; N8 on C7 equatorial   0.00
2          H11-N1-C2-O3 -180°; N1-C2-C4-C5 -63°; C6-C7-N8-H19 178°; C2 on C4 equatorial; N8 on C7 equatorial  1.60
3          H11-N1-C2-O3 171°; N1-C2-C4-C5 -62°; C6-C7-N8-H19 55°; C2 on C4 equatorial; N8 on C7 equatorial    1.78
4          H11-N1-C2-O3 -3°; N1-C2-C4-C5 106°; C6-C7-N8-H19 -179°                                             5.83
5          H11-N1-C2-O3 -1°; N1-C2-C4-C5 79°; C6-C7-N8-H19 55°                                                5.86

NC(=O)[C@H]1CC[C@@H](O)CC1

conformer  shape                                                                                        ΔE (kcal/mol)
1          H11-N1-C2-O3 -1°; N1-C2-C4-C5 117°; C6-C7-O8-H19 62°; C2 on C4 equatorial; O8 on C7 axial    0.00
2          H11-N1-C2-O3 -6°; N1-C2-C4-C5 140°; C6-C7-O8-H19 -54°; C2 on C4 equatorial; O8 on C7 axial   0.01
3          H11-N1-C2-O3 -8°; N1-C2-C4-C5 62°; C6-C7-O8-H19 70°; C2 on C4 axial; O8 on C7 equatorial     0.25
4          H11-N1-C2-O3 8°; N1-C2-C4-C5 -173°; C6-C7-O8-H19 -51°; C2 on C4 axial; O8 on C7 equatorial   0.36
5          H11-N1-C2-O3 -168°; N1-C2-C4-C5 -66°; C6-C7-O8-H19 65°; C2 on C4 axial; O8 on C7 equatorial  4.60